Tautomeric equilibria, computed (gas phase, 298.15 K, machine-learned potential, ±0.3 kcal/mol)

tautomer A: tautomer B; ΔH (A to B) (kcal/mol); ΔG (A to B) (kcal/mol)
O=c1cc(Cl)o[nH]1: Oc1cc(Cl)on1; -4.3; -4.2
O=c1cc(F)[nH]o1: Oc1cc(F)no1; -0.8; -0.9
O=C1CC(F)=NO1: Oc1cc(F)no1; 4.8; 4.9
O=C1CC(S)=NO1: Oc1cc(S)no1; 5.7; 5.7
O=c1cc(S)[nH]o1: Oc1cc(S)no1; -0.2; -0.2
Oc1cc(=S)[nH]o1: Oc1cc(S)no1; -8.6; -9.1
O=C1CC(=S)NO1: Oc1cc(S)no1; 1.6; 1.5
O=C1CC(=S)ON1: Oc1cc(S)on1; -3.3; -4.1
OC1=NOC(=S)C1: Oc1cc(S)on1; -4.8; -5.8
Oc1cc(=S)o[nH]1: Oc1cc(S)on1; -10.8; -11.9
O=c1cc(S)o[nH]1: Oc1cc(S)on1; -4.0; -4.2
S=c1cc(Br)[nH]o1: Sc1cc(Br)no1; -10.1; -11.3
S=C1CC(Br)=NO1: Sc1cc(Br)no1; -6.6; -7.5
S=c1cc(Br)o[nH]1: Sc1cc(Br)on1; -9.9; -10.2